# Calculated binding of pairs of molecules (gas phase, best geometry found, against the relaxed molecules far apart, machine-learned potential, ±0.1 kcal/mol)

pair,interaction energy (kcal/mol)
CC#CC[SiH3] with NC=O,-6.5